Calculated bond strengths (isolated molecules, 298.15 K, from a machine-learned potential, ±0.5 kcal/mol):

**C=CCNc1cccc(C(N)=O)c1**

| bond | radicals formed | bond dissociation enthalpy (kcal/mol) |
| --- | --- | --- |
| C-N | [CH2]C=C (allyl radical) + [NH]c1cccc(C(N)=O)c1 | 59.1 |
| C-H | C=C[CH]Nc1cccc(C(N)=O)c1 + [H] (hydrogen atom) | 78.0 |
| N-H | C=CC[N]c1cccc(C(N)=O)c1 + [H] (hydrogen atom) | 89.7 |
| C-C | [CH]=C (vinyl radical) + [CH2]Nc1cccc(C(N)=O)c1 | 91.4 |
| C-N | C=CCNc1cccc([C]=O)c1 + [NH2] (amino radical) | 98.0 |
| C-C | C=CCNc1c[c]ccc1 + N[C]=O | 100.8 |
| C-N | C=CC[NH] + NC(=O)c1c[c]ccc1 | 101.8 |
| C-H | C=[C]CNc1cccc(C(N)=O)c1 + [H] (hydrogen atom) | 108.1 |
| N-H | C=CCNc1cccc(C([NH])=O)c1 + [H] (hydrogen atom) | 110.4 |
| C-H | C=CCNc1[c]c(C(N)=O)ccc1 + [H] (hydrogen atom) | 111.5 |
| C-H | [CH]=CCNc1cccc(C(N)=O)c1 + [H] (hydrogen atom) | 111.5 |
| C-H | C=CCNc1cc[c]c(C(N)=O)c1 + [H] (hydrogen atom) | 111.9 |
| C-H | C=CCNc1c[c]cc(C(N)=O)c1 + [H] (hydrogen atom) | 112.4 |
| C-H | C=CCNc1[c]ccc(C(N)=O)c1 + [H] (hydrogen atom) | 112.7 |

**C=CCNc1cccc(C=C)c1**

| bond | radicals formed | bond dissociation enthalpy (kcal/mol) |
| --- | --- | --- |
| C-N | [CH2]C=C (allyl radical) + C=Cc1cccc([NH])c1 | 58.6 |
| C-H | C=C[CH]Nc1cccc(C=C)c1 + [H] (hydrogen atom) | 77.3 |
| N-H | C=CC[N]c1cccc(C=C)c1 + [H] (hydrogen atom) | 89.5 |
| C-C | [CH]=C (vinyl radical) + [CH2]Nc1cccc(C=C)c1 | 91.7 |
| C-N | C=CC[NH] + C=Cc1c[c]ccc1 | 101.2 |
| C-H | C=[C]c1cccc(NCC=C)c1 + [H] (hydrogen atom) | 103.6 |
| C-H | C=[C]CNc1cccc(C=C)c1 + [H] (hydrogen atom) | 108.4 |
| C-H | [CH]=Cc1cccc(NCC=C)c1 + [H] (hydrogen atom) | 111.0 |
| C-H | [CH]=CCNc1cccc(C=C)c1 + [H] (hydrogen atom) | 111.7 |
| C-H | C=CCNc1[c]c(C=C)ccc1 + [H] (hydrogen atom) | 112.3 |
| C-H | C=CCNc1c[c]cc(C=C)c1 + [H] (hydrogen atom) | 112.5 |
| C-H | C=CCNc1[c]ccc(C=C)c1 + [H] (hydrogen atom) | 113.3 |
| C-H | C=CCNc1cc[c]c(C=C)c1 + [H] (hydrogen atom) | 114.0 |
| C-C | C=CCNc1c[c]ccc1 + [CH]=C (vinyl radical) | 115.9 |

**C=CCNc1cccc(C=O)c1**

| bond | radicals formed | bond dissociation enthalpy (kcal/mol) |
| --- | --- | --- |
| C-N | [CH2]C=C (allyl radical) + [NH]c1cccc(C=O)c1 | 59.8 |
| C-H | C=C[CH]Nc1cccc(C=O)c1 + [H] (hydrogen atom) | 78.0 |
| N-H | C=CC[N]c1cccc(C=O)c1 + [H] (hydrogen atom) | 90.3 |
| C-H | C=CCNc1cccc([C]=O)c1 + [H] (hydrogen atom) | 91.1 |
| C-C | [CH]=C (vinyl radical) + [CH2]Nc1cccc(C=O)c1 | 91.7 |
| C-C | C=CCNc1c[c]ccc1 + [CH]=O (formyl radical) | 99.5 |
| C-N | C=CC[NH] + O=Cc1c[c]ccc1 | 101.9 |
| C-H | C=[C]CNc1cccc(C=O)c1 + [H] (hydrogen atom) | 108.3 |
| C-H | [CH]=CCNc1cccc(C=O)c1 + [H] (hydrogen atom) | 111.4 |
| C-H | C=CCNc1[c]ccc(C=O)c1 + [H] (hydrogen atom) | 112.7 |
| C-H | C=CCNc1c[c]cc(C=O)c1 + [H] (hydrogen atom) | 112.7 |
| C-H | C=CCNc1[c]c(C=O)ccc1 + [H] (hydrogen atom) | 113.9 |
| C-H | C=CCNc1cc[c]c(C=O)c1 + [H] (hydrogen atom) | 114.5 |